Vibrations (computed, gas phase, harmonic)

**CN(COC(F)(F)F)C(=O)CC(F)F, C6H8F5NO2**

Vibrational wavenumbers, cm⁻¹: 18, 37, 46, 52, 64, 71, 99, 154, 201, 223, 303, 337, 370, 426, 442, 462, 481, 513, 562, 601, 627, 652, 678, 739, 826, 846, 905, 990, 1036, 1050, 1076, 1117, 1143, 1158, 1176, 1189, 1221, 1252, 1303, 1314, 1334, 1338, 1404, 1428, 1438, 1450, 1470, 1492, 1511, 1532, 1536, 1734, 3048, 3105, 3114, 3122, 3125, 3167, 3183, 3200
Zero-point energy: 4.246 eV
Entropy at 298.15 K (vibrations below 60 cm^-1 counted as 60): 509.3 J/(mol K)
Rotational constants (GHz): 0.928, 0.457, 0.374

**OCc1cc2cccc(Cc3ccccc3)c2[nH]1, C16H15NO**

Vibrational wavenumbers, cm⁻¹: 25, 33, 40, 62, 95, 157, 166, 209, 258, 281, 293, 312, 353, 381, 410, 464, 496, 503, 517, 536, 579, 595, 608, 628, 652, 694, 713, 750, 757, 766, 799, 810, 832, 863, 881, 902, 921, 947, 972, 981, 990, 1002, 1007, 1018, 1049, 1052, 1061, 1077, 1100, 1162, 1173, 1181, 1199, 1202, 1208, 1225, 1240, 1263, 1310, 1330, 1343, 1348, 1368, 1369, 1383, 1421, 1455, 1473, 1478, 1490, 1510, 1532, 1537, 1608, 1632, 1642, 1653, 1659, 3028, 3044, 3073, 3096, 3167, 3170, 3173, 3184, 3187, 3196, 3200, 3208, 3245, 3631, 3827
Zero-point energy: 7.403 eV
Entropy at 298.15 K (vibrations below 60 cm^-1 counted as 60): 512.7 J/(mol K)
Rotational constants (GHz): 0.556, 0.381, 0.257